# Tautomers (computed, gas phase, 298.15 K, ±2 kJ/mol)

{"tautomer_a": "Cc1cccc(N=CC(O)O)c1", "tautomer_b": "Cc1cccc(NCC(=O)O)c1", "delta_h_a_to_b_kj_per_mol": -90.0, "delta_g_a_to_b_kj_per_mol": -89.3, "b_at_equilibrium": ">99"}
{"tautomer_a": "Cc1cccc(NC=C(O)O)c1", "tautomer_b": "Cc1cccc(NCC(=O)O)c1", "delta_h_a_to_b_kj_per_mol": -90.0, "delta_g_a_to_b_kj_per_mol": -90.1, "b_at_equilibrium": ">99"}